# Computed heats of reaction (gas phase, 298.15 K, ±0.4 to 0.9 kcal/mol)

{"reaction": "C=CC(=C)C#N + O → C=CC(=C)C(N)=O", "delta_h_kcal_per_mol": -15.4, "gibbs_energy_of_reaction_kcal_per_mol": -4.2, "log10_k": 3.1}
{"reaction": "C=CC(=C)C#N + [H][H] → C=C(C#N)CC", "delta_h_kcal_per_mol": -27.8, "gibbs_energy_of_reaction_kcal_per_mol": -19.5, "log10_k": 14.3}
{"reaction": "C=CC(=C)C#N + C=CC=C → C=C(C#N)C1CC=CCC1", "delta_h_kcal_per_mol": -37.4, "gibbs_energy_of_reaction_kcal_per_mol": -23.0, "log10_k": 16.9}
{"reaction": "C=CC(=C)C#N + BrBr → C=C(C#N)C(Br)CBr", "delta_h_kcal_per_mol": -23.7, "gibbs_energy_of_reaction_kcal_per_mol": -12.7, "log10_k": 9.3}
{"reaction": "FCCCCBr + ClCl → FCCCC(Cl)Br + Cl", "delta_h_kcal_per_mol": -26.4, "gibbs_energy_of_reaction_kcal_per_mol": -25.9, "log10_k": 19.0}
{"reaction": "FCCCCBr + C → CCCCBr + CF", "delta_h_kcal_per_mol": 6.3, "gibbs_energy_of_reaction_kcal_per_mol": 5.0, "log10_k": -3.7}
{"reaction": "FCCCCBr + N → NCCCCF + Br", "delta_h_kcal_per_mol": 6.3, "gibbs_energy_of_reaction_kcal_per_mol": 6.5, "log10_k": -4.8}
{"reaction": "FCCCCBr + Cl → FCCCCCl + Br", "delta_h_kcal_per_mol": 2.1, "gibbs_energy_of_reaction_kcal_per_mol": 2.0, "log10_k": -1.5}
{"reaction": "CC(C)c1cc(S(C)(=O)=O)on1 + ClCl → CC(C)c1cc(S(=O)(=O)CCl)on1 + Cl", "delta_h_kcal_per_mol": -22.4, "gibbs_energy_of_reaction_kcal_per_mol": -21.6, "log10_k": 15.8}
{"reaction": "CC(C)c1cc(S(C)(=O)=O)on1 + O[N+](=O)[O-] → CC(C)c1noc(S(C)(=O)=O)c1[N+](=O)[O-] + O", "delta_h_kcal_per_mol": -18.9, "gibbs_energy_of_reaction_kcal_per_mol": -16.8, "log10_k": 12.3}
{"reaction": "CC(C)c1cc(S(C)(=O)=O)on1 + ClCl → CC(C)(Cl)c1cc(S(C)(=O)=O)on1 + Cl", "delta_h_kcal_per_mol": -30.2, "gibbs_energy_of_reaction_kcal_per_mol": -29.0, "log10_k": 21.3}
{"reaction": "CC(C)c1cc(S(C)(=O)=O)on1 + C → CCC + Cc1cc(S(C)(=O)=O)on1", "delta_h_kcal_per_mol": 4.1, "gibbs_energy_of_reaction_kcal_per_mol": 2.1, "log10_k": -1.5}
{"reaction": "Nc1nc2ccc(CO)cc2[nH]1 + O[N+](=O)[O-] → Nc1nc2ccc(CO)c([N+](=O)[O-])c2[nH]1 + O", "delta_h_kcal_per_mol": -32.9, "gibbs_energy_of_reaction_kcal_per_mol": -30.2, "log10_k": 22.2}
{"reaction": "Nc1nc2ccc(CO)cc2[nH]1 + C → CO + Cc1ccc2nc(N)[nH]c2c1", "delta_h_kcal_per_mol": 5.5, "gibbs_energy_of_reaction_kcal_per_mol": 3.0, "log10_k": -2.2}
{"reaction": "Nc1nc2ccc(CO)cc2[nH]1 + ClCl → Nc1nc2ccc(CO)c(Cl)c2[nH]1 + Cl", "delta_h_kcal_per_mol": -30.0, "gibbs_energy_of_reaction_kcal_per_mol": -29.3, "log10_k": 21.4}
{"reaction": "Nc1nc2ccc(CO)cc2[nH]1 + ClCl → Nc1nc2ccc(C(O)Cl)cc2[nH]1 + Cl", "delta_h_kcal_per_mol": -33.4, "gibbs_energy_of_reaction_kcal_per_mol": -32.5, "log10_k": 23.9}
{"reaction": "CN=C(COC)OC + C → CCOC + CN=COC", "delta_h_kcal_per_mol": 3.0, "gibbs_energy_of_reaction_kcal_per_mol": 0.9, "log10_k": -0.7}
{"reaction": "CN=C(COC)OC + ClCl → CN=C(COC)OCCl + Cl", "delta_h_kcal_per_mol": -28.5, "gibbs_energy_of_reaction_kcal_per_mol": -28.2, "log10_k": 20.7}
{"reaction": "CN=C(COC)OC + ClCl → CN=C(COCCl)OC + Cl", "delta_h_kcal_per_mol": -31.8, "gibbs_energy_of_reaction_kcal_per_mol": -30.9, "log10_k": 22.7}
{"reaction": "CN=C(COC)OC + [H][H] → CNC(COC)OC", "delta_h_kcal_per_mol": -14.8, "gibbs_energy_of_reaction_kcal_per_mol": -6.4, "log10_k": 4.7}
{"reaction": "CC#CC(Cc1ccc(F)cc1)OC(C)=O + ClCl → CC#CC(Cc1ccc(F)cc1Cl)OC(C)=O + Cl", "delta_h_kcal_per_mol": -29.2, "gibbs_energy_of_reaction_kcal_per_mol": -28.2, "log10_k": 20.7}
{"reaction": "CC#CC(Cc1ccc(F)cc1)OC(C)=O + ClCl → CC#CC(Cc1ccc(F)cc1)OC(=O)CCl + Cl", "delta_h_kcal_per_mol": -23.0, "gibbs_energy_of_reaction_kcal_per_mol": -21.8, "log10_k": 16.0}
{"reaction": "CC#CC(Cc1ccc(F)cc1)OC(C)=O + O → CC#CC(O)Cc1ccc(F)cc1 + CC(=O)O", "delta_h_kcal_per_mol": 2.5, "gibbs_energy_of_reaction_kcal_per_mol": 1.1, "log10_k": -0.8}
{"reaction": "CC#CC(Cc1ccc(F)cc1)OC(C)=O + ClCl → CC#CC(Cc1ccc(F)c(Cl)c1)OC(C)=O + Cl", "delta_h_kcal_per_mol": -27.1, "gibbs_energy_of_reaction_kcal_per_mol": -26.3, "log10_k": 19.3}
{"reaction": "CC(C)C(=O)OO + CSC → CC(C)C(=O)O + CS(C)=O", "delta_h_kcal_per_mol": -47.2, "gibbs_energy_of_reaction_kcal_per_mol": -47.2, "log10_k": 34.6}
{"reaction": "CC(C)C(=O)OO + ClCl → CC(C)(Cl)C(=O)OO + Cl", "delta_h_kcal_per_mol": -27.0, "gibbs_energy_of_reaction_kcal_per_mol": -26.0, "log10_k": 19.1}
{"reaction": "CC(C)C(=O)OO + [H][H] → CC(C)C(=O)O + O", "delta_h_kcal_per_mol": -77.7, "gibbs_energy_of_reaction_kcal_per_mol": -80.2, "log10_k": 58.8}
{"reaction": "CC(C)C(=O)OO + C → CC(=O)OO + CCC", "delta_h_kcal_per_mol": 3.9, "gibbs_energy_of_reaction_kcal_per_mol": 1.7, "log10_k": -1.2}
{"reaction": "O=C(NCS)NCCc1ccccc1 + O → NCS + O=C(O)NCCc1ccccc1", "delta_h_kcal_per_mol": 3.0, "gibbs_energy_of_reaction_kcal_per_mol": 0.8, "log10_k": -0.6}
{"reaction": "O=C(NCS)NCCc1ccccc1 + O[N+](=O)[O-] → O=C(NCS)NCCc1cccc([N+](=O)[O-])c1 + O", "delta_h_kcal_per_mol": -31.5, "gibbs_energy_of_reaction_kcal_per_mol": -29.2, "log10_k": 21.4}
{"reaction": "O=C(NCS)NCCc1ccccc1 + ClCl → O=C(NCS)NCCc1ccc(Cl)cc1 + Cl", "delta_h_kcal_per_mol": -27.7, "gibbs_energy_of_reaction_kcal_per_mol": -27.1, "log10_k": 19.9}
{"reaction": "O=C(NCS)NCCc1ccccc1 + ClCl → O=C(NCS)NC(Cl)Cc1ccccc1 + Cl", "delta_h_kcal_per_mol": -30.9, "gibbs_energy_of_reaction_kcal_per_mol": -30.2, "log10_k": 22.1}
{"reaction": "CN(C)C1COCN1 + ClCl → CN(C)C1COC(Cl)N1 + Cl", "delta_h_kcal_per_mol": -37.1, "gibbs_energy_of_reaction_kcal_per_mol": -36.8, "log10_k": 27.0}
{"reaction": "CN(C)C1COCN1 + ClCl → CN(C)C1(Cl)COCN1 + Cl", "delta_h_kcal_per_mol": -35.7, "gibbs_energy_of_reaction_kcal_per_mol": -35.2, "log10_k": 25.8}
{"reaction": "O=C(O)CC=CC(O)[SiH3] → O=C([SiH3])C=CCC(=O)O + [H][H]", "delta_h_kcal_per_mol": 17.1, "gibbs_energy_of_reaction_kcal_per_mol": 6.6, "log10_k": -4.8}
{"reaction": "O=C(O)CC=CC(O)[SiH3] + CO → COC(=O)CC=CC(O)[SiH3] + O", "delta_h_kcal_per_mol": -5.4, "gibbs_energy_of_reaction_kcal_per_mol": -4.0, "log10_k": 2.9}
{"reaction": "O=C(O)CC=CC(O)[SiH3] + Br → O=C(O)CCC(Br)C(O)[SiH3]", "delta_h_kcal_per_mol": -18.1, "gibbs_energy_of_reaction_kcal_per_mol": -8.3, "log10_k": 6.1}
{"reaction": "O=C(O)CC=CC(O)[SiH3] + CN → CNC(=O)CC=CC(O)[SiH3] + O", "delta_h_kcal_per_mol": -5.1, "gibbs_energy_of_reaction_kcal_per_mol": -5.1, "log10_k": 3.7}
{"reaction": "CC(CS)CCO + C → CCC(C)CS + CO", "delta_h_kcal_per_mol": 5.7, "gibbs_energy_of_reaction_kcal_per_mol": 3.7, "log10_k": -2.7}
{"reaction": "CC(CS)CCO → C=CC(C)CS + O", "delta_h_kcal_per_mol": 7.7, "gibbs_energy_of_reaction_kcal_per_mol": -3.7, "log10_k": 2.7}
{"reaction": "CC(CS)CCO → CC(CS)CC=O + [H][H]", "delta_h_kcal_per_mol": 15.7, "gibbs_energy_of_reaction_kcal_per_mol": 7.1, "log10_k": -5.2}
{"reaction": "CC(CS)CCO + ClCl → CC(CS)C(Cl)CO + Cl", "delta_h_kcal_per_mol": -32.7, "gibbs_energy_of_reaction_kcal_per_mol": -31.8, "log10_k": 23.3}
{"reaction": "COC(=O)c1cccc(C(C)=O)n1 + ClCl → COC(=O)c1nc(C(C)=O)ccc1Cl + Cl", "delta_h_kcal_per_mol": -23.7, "gibbs_energy_of_reaction_kcal_per_mol": -23.2, "log10_k": 17.0}
{"reaction": "COC(=O)c1cccc(C(C)=O)n1 + O → COC(=O)c1cccc(C(C)(O)O)n1", "delta_h_kcal_per_mol": -4.4, "gibbs_energy_of_reaction_kcal_per_mol": 7.5, "log10_k": -5.5}
{"reaction": "COC(=O)c1cccc(C(C)=O)n1 + C#N → COC(=O)c1cccc(C(C)(O)C#N)n1", "delta_h_kcal_per_mol": -10.0, "gibbs_energy_of_reaction_kcal_per_mol": 1.9, "log10_k": -1.4}